## Computed geometry and vibrations of OC[C@@H]1CC[C@@H](CCl)C1, C7H13ClO (isolated molecules, Å, at the energy minimum)

Frequencies (harmonic, cm-1): 43, 80, 113, 154, 209, 234, 257, 309, 356, 418, 522, 573, 652, 761, 790, 844, 864, 908, 949, 953, 990, 1009, 1028, 1082, 1104, 1134, 1145, 1168, 1170, 1229, 1241, 1264, 1275, 1289, 1308, 1328, 1338, 1347, 1358, 1392, 1403, 1449, 1488, 1489, 1496, 1511, 1524, 2999, 3020, 3029, 3042, 3056, 3057, 3060, 3075, 3093, 3110, 3115, 3138, 3865
Zero-point energy: 121.8 kcal/mol
Entropy at 298.15 K (vibrations below 60 cm^-1 counted as 60): 408.9 J/(mol K)
Rotational constants (GHz): 2.273, 0.768, 0.649

22
OC[C@@H]1CC[C@@H](CCl)C1
C -0.1637 -1.1652 -0.0505
C -0.6323 2.2461 -0.0832
H 1.9836 -1.1602 0.1290
C -0.3552 -0.0500 0.9773
H -2.1870 2.2945 -1.2628
C -0.2703 -2.5602 0.5131
C 1.2151 0.6488 -0.7855
H -0.0781 -3.3179 -0.2419
H -1.1935 2.6274 0.7747
H -0.8983 -1.0401 -0.8492
H 0.4174 -2.6995 1.3449
H 0.1325 -0.3431 1.9106
H 2.2139 1.0825 -0.7924
C 0.3488 1.1878 0.3771
H -1.4048 0.1347 1.1965
H -0.0919 3.0814 -0.5403
Cl -1.9105 -2.8952 1.1533
H 1.4437 -1.4054 -1.5337
C 1.2296 -0.8697 -0.6092
H 0.7358 0.8960 -1.7330
H 0.9825 1.6552 1.1326
O -1.5172 1.6521 -1.0275